**Enthalpies of homolysis (calculated, isolated molecules, 298.15 K, machine-learned potential, ±0.5 kcal/mol)**

**CC(=O)c1cc([Si](C)(C)C)on1**

bond: radicals formed; enthalpy of homolysis (kcal/mol)
C-H: CC(=O)c1[c]c([Si](C)(C)C)on1 + [H] (hydrogen atom); 122.1
C-Si: CC(=O)c1c[c]on1 + C[Si](C)C; 113.6
C-C: C[C]=O (acetyl radical) + C[Si](C)(C)c1c[c]no1; 101.9
C-H: [CH2][Si](C)(C)c1cc(C(C)=O)no1 + [H] (hydrogen atom); 101.6
C-H: [CH2]C(=O)c1cc([Si](C)(C)C)on1 + [H] (hydrogen atom); 95.8
C-Si: CC(=O)c1cc([Si](C)C)on1 + [CH3] (methyl radical); 92.4
C-C: [CH3] (methyl radical) + C[Si](C)(C)c1cc([C]=O)no1; 88.7

**CC(=O)Oc1cc(-c2ccccc2)[nH]n1**

C-C: CC(=O)Oc1c[c][nH]n1 + [c]1ccccc1 (phenyl radical); 125.8
C-H: CC(=O)Oc1[c]c(-c2ccccc2)[nH]n1 + [H] (hydrogen atom); 120.9
C-H: CC(=O)Oc1cc(-c2cc[c]cc2)[nH]n1 + [H] (hydrogen atom); 113.1
C-H: CC(=O)Oc1cc(-c2c[c]ccc2)[nH]n1 + [H] (hydrogen atom); 112.9
C-H: CC(=O)Oc1cc(-c2[c]cccc2)[nH]n1 + [H] (hydrogen atom); 111.9
C-O: CC([O])=O + [c]1cc(-c2ccccc2)[nH]n1; 104.3
C-H: [CH2]C(=O)Oc1cc(-c2ccccc2)[nH]n1 + [H] (hydrogen atom); 98.3
N-H: CC(=O)OC1=N[N]C(c2ccccc2)=C1 + [H] (hydrogen atom); 96.7
C-C: [CH3] (methyl radical) + O=[C]Oc1cc(-c2ccccc2)[nH]n1; 94.0
C-O: C[C]=O (acetyl radical) + [O]c1cc(-c2ccccc2)[nH]n1; 74.4

**Nc1cocc1C(=O)O**

C-H: Nc1[c]occ1C(=O)O + [H] (hydrogen atom); 121.6
C-H: Nc1co[c]c1C(=O)O + [H] (hydrogen atom); 120.2
C-C: Nc1[c]coc1 + O=[C]O; 117.2
O-H: Nc1cocc1C([O])=O + [H] (hydrogen atom); 111.8
C-N: [NH2] (amino radical) + O=C(O)c1[c]coc1; 111.5
C-O: Nc1cocc1[C]=O + [OH] (hydroxyl radical); 109.9
N-H: [NH]c1cocc1C(=O)O + [H] (hydrogen atom); 89.4